Computed geometry (isolated molecules, Å, at the energy minimum):

CC(=O)OCOC(=O)c1ccccc1, C10H10O4

Rotational constants (GHz): 1.514, 0.340, 0.309

24
CC(=O)OCOC(=O)c1ccccc1 C10H10O4
H 3.36 -0.64 -2.15
H 3.10 -0.61 -3.88
O -1.09 -1.85 -0.65
C -0.50 0.03 -2.41
C -1.39 -1.30 2.11
H -0.61 2.30 3.28
C -0.83 1.29 2.95
O 0.82 -0.40 -2.66
C -0.94 -0.73 -0.24
H -1.28 0.58 4.93
C -1.21 0.32 3.88
C -0.74 0.97 1.60
C -1.49 -0.98 3.46
H -0.71 0.96 -2.94
H -1.60 -2.30 1.76
H -1.14 -0.79 -2.71
O 1.48 1.76 -2.68
C 3.11 0.01 -2.99
C -1.02 -0.33 1.18
O -0.67 0.33 -1.05
H -0.45 1.72 0.88
H 3.83 0.80 -3.08
H -1.78 -1.73 4.18
C 1.75 0.59 -2.76

CC(=O)Oc1cccc(C(=O)OCC(=O)O)c1, C11H10O6

Rotational constants (GHz): 0.843, 0.232, 0.198

27
CC(=O)Oc1cccc(C(=O)OCC(=O)O)c1 C11H10O6
H 0.02 3.34 -2.39
C -0.63 3.12 -1.54
H 3.27 0.53 -0.19
C 0.09 -0.56 0.20
C -1.52 -3.09 0.30
C 2.72 -1.35 0.70
O -1.42 -2.87 -0.87
C 1.16 0.27 -0.15
H -0.49 6.05 -0.33
C 0.36 -1.77 0.80
H -3.21 -4.36 0.20
H 1.83 -3.14 1.53
C -0.44 4.19 -0.49
O -0.37 1.84 -1.01
C 1.66 -2.18 1.05
C -2.59 -3.91 0.96
O -0.21 4.00 0.67
C 0.94 1.58 -0.80
O 1.81 2.35 -1.11
H -1.67 3.12 -1.87
H -2.13 -4.68 1.58
H -3.19 -3.27 1.60
H -0.93 -0.25 0.02
C 2.47 -0.13 0.09
O -0.67 -2.60 1.24
H 3.74 -1.66 0.89
O -0.60 5.41 -1.04